# Computed effects of one substituent (isolated molecules, 298.15 K, machine-learned potential, ±0.6 kcal/mol)

## Bond dissociation enthalpy

| substituent | molecule | product | bond dissociation enthalpy (kcal/mol) |
| --- | --- | --- | --- |
| tert-butyl | CC(C)(C)CC(N)C[N+](=O)[O-] | CC(C)(C)CC([NH])C[N+](=O)[O-] + [H] | 100.7 |
| hydroxymethyl | NC(CCO)C[N+](=O)[O-] | [NH]C(CCO)C[N+](=O)[O-] + [H] | 100.7 |
| methylthio | CSCC(N)C[N+](=O)[O-] | CSCC([NH])C[N+](=O)[O-] + [H] | 100.8 |
| aminomethyl | NCCC(N)C[N+](=O)[O-] | [NH]C(CCN)C[N+](=O)[O-] + [H] | 100.8 |
| H | CC(N)C[N+](=O)[O-] | CC([NH])C[N+](=O)[O-] + [H] | 100.8 |
| dimethylamino | CN(C)CC(N)C[N+](=O)[O-] | CN(C)CC([NH])C[N+](=O)[O-] + [H] | 100.9 |
| cyclopropyl | NC(CC1CC1)C[N+](=O)[O-] | [NH]C(CC1CC1)C[N+](=O)[O-] + [H] | 101.0 |
| benzyl | NC(CCc1ccccc1)C[N+](=O)[O-] | [NH]C(CCc1ccccc1)C[N+](=O)[O-] + [H] | 101.1 |
| methyl | CCC(N)C[N+](=O)[O-] | CCC([NH])C[N+](=O)[O-] + [H] | 101.2 |
| methylsulfonyl | CS(=O)(=O)CC(N)C[N+](=O)[O-] | CS(=O)(=O)CC([NH])C[N+](=O)[O-] + [H] | 101.3 |
| mercapto | NC(CS)C[N+](=O)[O-] | [NH]C(CS)C[N+](=O)[O-] + [H] | 101.4 |
| ethynyl | C#CCC(N)C[N+](=O)[O-] | C#CCC([NH])C[N+](=O)[O-] + [H] | 101.5 |
| acetoxy | CC(=O)OCC(N)C[N+](=O)[O-] | CC(=O)OCC([NH])C[N+](=O)[O-] + [H] | 101.5 |
| amino | NCC(N)C[N+](=O)[O-] | [NH]C(CN)C[N+](=O)[O-] + [H] | 101.6 |
| vinyl | C=CCC(N)C[N+](=O)[O-] | C=CCC([NH])C[N+](=O)[O-] + [H] | 101.8 |
| isopropyl | CC(C)CC(N)C[N+](=O)[O-] | CC(C)CC([NH])C[N+](=O)[O-] + [H] | 101.8 |
| acetamido | CC(=O)NCC(N)C[N+](=O)[O-] | CC(=O)NCC([NH])C[N+](=O)[O-] + [H] | 101.8 |
| acetyl | CC(=O)CC(N)C[N+](=O)[O-] | CC(=O)CC([NH])C[N+](=O)[O-] + [H] | 101.9 |
| methoxycarbonyl | COC(=O)CC(N)C[N+](=O)[O-] | COC(=O)CC([NH])C[N+](=O)[O-] + [H] | 101.9 |
| methoxy | COCC(N)C[N+](=O)[O-] | COCC([NH])C[N+](=O)[O-] + [H] | 101.9 |
| ethyl | CCCC(N)C[N+](=O)[O-] | CCCC([NH])C[N+](=O)[O-] + [H] | 102.0 |
| hydroxy | NC(CO)C[N+](=O)[O-] | [NH]C(CO)C[N+](=O)[O-] + [H] | 102.1 |
| carbamoyl | NC(=O)CC(N)C[N+](=O)[O-] | [NH]C(CC(N)=O)C[N+](=O)[O-] + [H] | 102.3 |
| formyl | NC(CC=O)C[N+](=O)[O-] | [NH]C(CC=O)C[N+](=O)[O-] + [H] | 102.4 |
| bromo | NC(CBr)C[N+](=O)[O-] | [NH]C(CBr)C[N+](=O)[O-] + [H] | 102.4 |
| phenyl | NC(Cc1ccccc1)C[N+](=O)[O-] | [NH]C(Cc1ccccc1)C[N+](=O)[O-] + [H] | 102.4 |
| fluoro | NC(CF)C[N+](=O)[O-] | [NH]C(CF)C[N+](=O)[O-] + [H] | 102.5 |
| cyano | N#CCC(N)C[N+](=O)[O-] | N#CCC([NH])C[N+](=O)[O-] + [H] | 102.7 |
| nitro | NC(C[N+](=O)[O-])C[N+](=O)[O-] | [NH]C(C[N+](=O)[O-])C[N+](=O)[O-] + [H] | 102.9 |
| chloro | NC(CCl)C[N+](=O)[O-] | [NH]C(CCl)C[N+](=O)[O-] + [H] | 103.5 |
| carboxy | NC(CC(=O)O)C[N+](=O)[O-] | [NH]C(CC(=O)O)C[N+](=O)[O-] + [H] | 103.6 |
| trifluoromethyl | NC(C[N+](=O)[O-])CC(F)(F)F | [NH]C(C[N+](=O)[O-])CC(F)(F)F + [H] | 103.7 |

| substituent | molecule | product | bond dissociation enthalpy (kcal/mol) |
| --- | --- | --- | --- |
| phenoxy | FC(F)COCOCOc1ccccc1 | [CH2]OCC(F)F + [O]COc1ccccc1 | 89.0 |
| mercapto | FC(F)COCOCS | [CH2]OCC(F)F + [O]CS | 89.5 |
| cyclobutyl | FC(F)COCOCC1CCC1 | [CH2]OCC(F)F + [O]CC1CCC1 | 89.5 |
| H | COCOCC(F)F | C[O] + [CH2]OCC(F)F | 89.7 |
| vinyl | C=CCOCOCC(F)F | C=CC[O] + [CH2]OCC(F)F | 90.0 |
| methylsulfonyl | CS(=O)(=O)COCOCC(F)F | CS(=O)(=O)C[O] + [CH2]OCC(F)F | 90.4 |
| 4-aminophenyl | Nc1ccc(COCOCC(F)F)cc1 | Nc1ccc(C[O])cc1 + [CH2]OCC(F)F | 91.3 |

## Hydration of the carbonyl group with O

| substituent | molecule | product | reaction enthalpy (kcal/mol) |
| --- | --- | --- | --- |
| cyano | CC(C)CC(=O)c1cccc(C#N)c1 | CC(C)CC(O)(O)c1cccc(C#N)c1 | -2.9 |
| acetoxy | CC(=O)Oc1cccc(C(=O)CC(C)C)c1 | CC(=O)Oc1cccc(C(O)(O)CC(C)C)c1 | -2.8 |
| trifluoromethyl | CC(C)CC(=O)c1cccc(C(F)(F)F)c1 | CC(C)CC(O)(O)c1cccc(C(F)(F)F)c1 | -2.7 |
| bromo | CC(C)CC(=O)c1cccc(Br)c1 | CC(C)CC(O)(O)c1cccc(Br)c1 | -2.6 |
| chloro | CC(C)CC(=O)c1cccc(Cl)c1 | CC(C)CC(O)(O)c1cccc(Cl)c1 | -2.6 |
| nitro | CC(C)CC(=O)c1cccc([N+](=O)[O-])c1 | CC(C)CC(O)(O)c1cccc([N+](=O)[O-])c1 | -2.5 |
| fluoro | CC(C)CC(=O)c1cccc(F)c1 | CC(C)CC(O)(O)c1cccc(F)c1 | -2.4 |
| ethynyl | C#Cc1cccc(C(=O)CC(C)C)c1 | C#Cc1cccc(C(O)(O)CC(C)C)c1 | -2.3 |
| tert-butyl | CC(C)CC(=O)c1cccc(C(C)(C)C)c1 | CC(C)CC(O)(O)c1cccc(C(C)(C)C)c1 | -2.3 |
| methylsulfonyl | CC(C)CC(=O)c1cccc(S(C)(=O)=O)c1 | CC(C)CC(O)(O)c1cccc(S(C)(=O)=O)c1 | -2.3 |
| mercapto | CC(C)CC(=O)c1cccc(S)c1 | CC(C)CC(O)(O)c1cccc(S)c1 | -2.2 |
| vinyl | C=Cc1cccc(C(=O)CC(C)C)c1 | C=Cc1cccc(C(O)(O)CC(C)C)c1 | -2.2 |
| carboxy | CC(C)CC(=O)c1cccc(C(=O)O)c1 | CC(C)CC(O)(O)c1cccc(C(=O)O)c1 | -2.2 |
| phenyl | CC(C)CC(=O)c1cccc(-c2ccccc2)c1 | CC(C)CC(O)(O)c1cccc(-c2ccccc2)c1 | -2.1 |
| carbamoyl | CC(C)CC(=O)c1cccc(C(N)=O)c1 | CC(C)CC(O)(O)c1cccc(C(N)=O)c1 | -2.1 |
| H | CC(C)CC(=O)c1ccccc1 | CC(C)CC(O)(O)c1ccccc1 | -2.1 |
| ethyl | CCc1cccc(C(=O)CC(C)C)c1 | CCc1cccc(C(O)(O)CC(C)C)c1 | -2.0 |
| hydroxymethyl | CC(C)CC(=O)c1cccc(CO)c1 | CC(C)CC(O)(O)c1cccc(CO)c1 | -2.0 |
| acetamido | CC(=O)Nc1cccc(C(=O)CC(C)C)c1 | CC(=O)Nc1cccc(C(O)(O)CC(C)C)c1 | -2.0 |
| hydroxy | CC(C)CC(=O)c1cccc(O)c1 | CC(C)CC(O)(O)c1cccc(O)c1 | -1.9 |
| methoxycarbonyl | COC(=O)c1cccc(C(=O)CC(C)C)c1 | COC(=O)c1cccc(C(O)(O)CC(C)C)c1 | -1.8 |
| aminomethyl | CC(C)CC(=O)c1cccc(CN)c1 | CC(C)CC(O)(O)c1cccc(CN)c1 | -1.8 |
| amino | CC(C)CC(=O)c1cccc(N)c1 | CC(C)CC(O)(O)c1cccc(N)c1 | -1.8 |
| dimethylamino | CC(C)CC(=O)c1cccc(N(C)C)c1 | CC(C)CC(O)(O)c1cccc(N(C)C)c1 | -1.7 |
| isopropyl | CC(C)CC(=O)c1cccc(C(C)C)c1 | CC(C)CC(O)(O)c1cccc(C(C)C)c1 | -1.7 |
| methylthio | CSc1cccc(C(=O)CC(C)C)c1 | CSc1cccc(C(O)(O)CC(C)C)c1 | -1.6 |
| methoxy | COc1cccc(C(=O)CC(C)C)c1 | COc1cccc(C(O)(O)CC(C)C)c1 | -1.6 |
| methyl | Cc1cccc(C(=O)CC(C)C)c1 | Cc1cccc(C(O)(O)CC(C)C)c1 | -1.6 |
| cyclopropyl | CC(C)CC(=O)c1cccc(C2CC2)c1 | CC(C)CC(O)(O)c1cccc(C2CC2)c1 | -1.0 |